## Torsional energies, computed (isolated molecules, the rest relaxed at each angle, atoms numbered as in the SMILES, hydrogens last, from a machine-learned potential, ±0.1 kcal/mol)

### COC[C@@H]1C=CC1

| C1-O2-C3-C4 angle (degrees) | relative energy (kcal/mol) |
| --- | --- |
| -150 | 1.1 |
| -120 | 2.4 |
| -90 | 2.0 |
| -60 | 1.5 |
| -30 | 4.0 |
| 0 | 5.7 |
| 30 | 3.6 |
| 60 | 1.4 |
| 90 | 1.4 |
| 120 | 2.4 |
| 150 | 1.2 |
| 180 | 0.0 |

### C=Cc1ccc(OC)cc1

| C1-C2-C3-C4 angle (degrees) | relative energy (kcal/mol) |
| --- | --- |
| -150 | 0.5 |
| -120 | 2.3 |
| -90 | 3.9 |
| -60 | 2.4 |
| -30 | 0.4 |
| 0 | 0.0 |
| 30 | 0.4 |
| 60 | 2.4 |
| 90 | 3.9 |
| 120 | 2.3 |
| 150 | 0.5 |
| 180 | 0.2 |

### BrCCc1cccs1

| Br1-C2-C3-C4 angle (degrees) | relative energy (kcal/mol) |
| --- | --- |
| -150 | 1.7 |
| -120 | 3.9 |
| -90 | 1.7 |
| -60 | 0.5 |
| -30 | 3.3 |
| 0 | 6.2 |
| 30 | 3.3 |
| 60 | 0.5 |
| 90 | 1.7 |
| 120 | 3.9 |
| 150 | 1.7 |
| 180 | 0.0 |

### C/C(O)=C/C=O

| C2-C4-C5-O6 angle (degrees) | relative energy (kcal/mol) |
| --- | --- |
| -150 | 11.5 |
| -120 | 15.7 |
| -90 | 17.8 |
| -60 | 10.8 |
| -30 | 2.9 |
| 0 | 0.0 |
| 30 | 2.9 |
| 60 | 10.8 |
| 90 | 17.8 |
| 120 | 15.7 |
| 150 | 11.5 |
| 180 | 9.9 |